Calculated positions (Å) and forces (meV/Å, ±9), one bond to hydrogen stretched or pressed. Atoms in the order of the SMILES, hydrogens last

molecule,bond,relaxed length (Å),length (Å),"force on H, away from its neighbour (meV/Å)",energy above the relaxed shape (meV)
C=CC/C=C\OCC(=C)C,C3–H14,1.092,1.419,-4379,976
O=P(O)(O)Oc1cccc(CCO)c1,C11–H21,1.090,1.418,-4441,985
[N-]=[N+]=NC(=O)C1CCCC1,C9–H16,1.088,1.306,-3934,526
C=C[C@H](S/C=C/c1ccc(OC)cc1)[N+](=O)[O-],C13–H29,1.078,1.294,-4263,559
C=CO[C@H](Cl)/C=C/CN,C2–H12,1.079,1.186,-2828,168
F[C@H]1C=CCC[C@H]1[SiH3],C5–H13,1.091,1.418,-4347,968
C[C@H](N)C1CC1,C1–H9,1.090,1.417,-4501,996

C=CC/C=C\OCC(=C)C:

atom x y z Fx Fy Fz
C1 0.139 -1.125 -2.647 -55 122 15
C2 0.138 -2.224 -1.895 130 -131 346
C3 -0.607 -2.400 -0.599 2342 -294 2394
C4 -1.551 -1.286 -0.277 291 -82 208
C5 -1.359 -0.396 0.696 57 27 69
O6 -0.289 -0.463 1.537 -48 56 -6
C7 0.063 0.794 2.112 -38 20 4
C8 0.580 1.758 1.083 0 -10 6
C9 0.043 2.973 0.962 10 0 -16
C10 1.708 1.265 0.230 16 8 14
H11 -0.427 -0.247 -2.363 34 -22 -4
H12 0.712 -1.079 -3.562 -21 -18 -12
H13 0.723 -3.079 -2.215 -15 -9 10
H14 0.334 -2.546 0.453 -2917 418 -3240
H15 -1.157 -3.345 -0.646 219 -27 238
H16 -2.449 -1.179 -0.871 3 -52 -24
H17 -2.058 0.410 0.890 -3 3 -5
H18 0.837 0.559 2.841 9 -4 8
H19 -0.798 1.219 2.638 11 0 -7
H20 0.420 3.686 0.241 2 0 3
H21 -0.782 3.285 1.587 -11 5 9
H22 2.024 2.027 -0.480 0 -7 5
H23 2.564 0.988 0.850 -13 3 -10
H24 1.409 0.373 -0.321 -3 -7 -8

O=P(O)(O)Oc1cccc(CCO)c1:

atom x y z Fx Fy Fz
O1 2.357 -2.107 2.633 -2 -25 -2
P2 2.001 -0.696 2.670 16 35 7
O3 2.788 0.218 1.652 -37 19 13
O4 2.197 0.006 4.065 -6 19 -32
O5 0.505 -0.299 2.368 -6 6 -4
C6 -0.073 -0.574 1.129 18 -35 -10
C7 -0.115 -1.869 0.634 -7 -3 -8
C8 -0.744 -2.082 -0.588 0 39 1
C9 -1.322 -1.024 -1.283 41 -71 32
C10 -1.280 0.273 -0.769 -245 -147 -246
C11 -1.845 1.430 -1.544 -2509 -1070 -2176
C12 -0.769 2.113 -2.386 -347 -180 -287
O13 -0.214 1.248 -3.357 63 51 11
C14 -0.640 0.491 0.451 -40 99 -10
H15 3.594 -0.209 1.354 32 -17 -11
H16 2.346 -0.646 4.754 1 -24 29
H17 0.338 -2.676 1.190 3 0 6
H18 -0.791 -3.082 -0.993 1 -2 -4
H19 -1.819 -1.203 -2.227 -11 20 14
H20 -2.273 2.166 -0.861 -209 -72 -148
H21 -2.878 0.980 -2.405 3230 1413 2701
H22 0.011 2.513 -1.731 -9 -24 90
H23 -1.204 2.943 -2.940 25 -16 32
H24 0.179 0.502 -2.896 -6 -8 -5
H25 -0.585 1.480 0.884 3 -7 7

[N-]=[N+]=NC(=O)C1CCCC1:

atom x y z Fx Fy Fz
N1 -1.538 -0.113 4.449 0 -3 -22
N2 -1.544 -0.202 3.329 1 12 34
N3 -1.624 -0.365 2.093 -6 -15 -22
C4 -0.682 0.446 1.385 -28 -24 -4
O5 0.070 1.209 1.936 37 29 9
C6 -0.740 0.165 -0.090 -1 -31 26
C7 -0.037 -1.200 -0.375 52 64 30
C8 0.966 -0.900 -1.493 79 33 -144
C9 1.365 0.549 -1.232 1514 1408 -2642
C10 0.026 1.211 -0.914 63 129 -167
H11 -1.792 0.111 -0.366 23 8 -12
H12 0.496 -1.537 0.516 -5 2 -5
H13 -0.754 -1.975 -0.633 -9 -21 -18
H14 0.474 -0.973 -2.465 -1 -6 4
H15 1.806 -1.593 -1.492 1 12 2
H16 1.985 1.105 -2.238 -1843 -1664 3052
H17 2.019 0.605 -0.359 108 81 -150
H18 0.128 2.152 -0.379 10 -8 -1
H19 -0.518 1.401 -1.840 7 -7 30

C=C[C@H](S/C=C/c1ccc(OC)cc1)[N+](=O)[O-]:

atom x y z Fx Fy Fz
C1 -0.413 0.048 -4.966 -16 -12 -44
C2 0.340 -0.259 -3.913 22 -3 39
C3 1.025 -1.576 -3.795 6 35 27
S4 0.519 -2.558 -2.360 -1 -14 -12
C5 0.666 -1.400 -1.051 -35 5 29
C6 -0.358 -1.199 -0.209 8 3 -10
C7 -0.326 -0.384 1.005 69 29 37
C8 0.851 0.189 1.515 -9 -20 -18
C9 0.827 0.965 2.655 -41 -49 -69
C10 -0.378 1.191 3.330 -220 80 181
O11 -0.292 1.963 4.441 13 12 5
C12 -1.493 2.199 5.151 -9 7 56
C13 -1.554 0.628 2.848 -3320 491 1689
C14 -1.513 -0.153 1.695 -239 11 72
N15 2.526 -1.386 -3.753 -1 -8 -2
O16 3.198 -2.113 -4.462 2 4 2
O17 2.958 -0.530 -2.995 -5 -5 0
H18 -0.923 0.997 -5.027 -5 7 1
H19 -0.543 -0.643 -5.790 2 10 18
H20 0.471 0.430 -3.089 1 -8 -13
H21 0.849 -2.210 -4.658 -4 -14 -21
H22 1.637 -0.944 -0.917 15 11 -3
H23 -1.305 -1.677 -0.433 -6 -2 2
H24 1.796 0.017 1.019 5 4 3
H25 1.731 1.403 3.052 4 15 21
H26 -1.223 2.823 5.996 27 10 7
H27 -1.926 1.264 5.512 9 30 3
H28 -2.222 2.721 4.530 5 6 9
H29 -2.684 0.813 3.450 3706 -633 -2010
H30 -2.431 -0.588 1.322 15 -1 2

C=CO[C@H](Cl)/C=C/CN:

atom x y z Fx Fy Fz
C1 -0.892 -2.647 -2.448 -24 -122 74
C2 -0.450 -2.822 -1.205 -324 -2175 1347
O3 0.228 -1.928 -0.423 -50 -145 22
C4 0.379 -0.634 -0.905 -15 7 -37
Cl5 1.677 -0.580 -2.173 3 4 0
C6 0.771 0.249 0.220 43 -33 23
C7 0.115 1.370 0.509 -33 14 -27
C8 0.483 2.282 1.633 14 -1 33
N9 -0.674 2.471 2.507 8 15 5
H10 -1.431 -3.459 -2.909 5 13 -7
H11 -0.718 -1.754 -3.026 10 7 14
H12 -0.611 -3.832 -0.605 387 2411 -1426
H13 -0.526 -0.292 -1.404 -5 3 -2
H14 1.633 -0.072 0.794 -18 11 -10
H15 -0.752 1.658 -0.077 16 -4 16
H16 1.371 1.888 2.141 -14 7 -8
H17 0.749 3.259 1.227 2 3 -7
H18 -0.468 3.150 3.226 -3 -12 -17
H19 -0.898 1.602 2.974 -4 -4 6

F[C@H]1C=CCC[C@H]1[SiH3]:

atom x y z Fx Fy Fz
F1 -0.829 -1.124 -1.712 1 7 5
C2 -0.335 0.127 -1.286 9 -34 -45
C3 -1.491 0.952 -0.824 20 -23 -12
C4 -1.654 1.323 0.448 -143 -78 290
C5 -0.739 0.893 1.555 -1878 -785 2712
C6 0.090 -0.319 1.148 -191 -102 279
C7 0.729 -0.097 -0.226 -26 129 11
Si8 1.900 -1.491 -0.701 26 -45 11
H9 0.113 0.574 -2.176 -8 1 9
H10 -2.201 1.261 -1.581 19 15 26
H11 -2.489 1.962 0.706 4 23 0
H12 -0.080 1.724 1.826 -183 -61 278
H13 -1.506 0.604 2.712 2357 918 -3535
H14 -0.558 -1.197 1.097 22 14 -5
H15 0.854 -0.524 1.900 -16 5 -12
H16 1.330 0.821 -0.184 6 -10 -14
H17 1.266 -2.808 -0.511 0 12 2
H18 3.087 -1.412 0.178 -8 9 -2
H19 2.336 -1.339 -2.104 -11 7 3

C[C@H](N)C1CC1:

atom x y z Fx Fy Fz
C1 1.665 0.889 0.392 -1099 2541 2239
C2 0.470 0.415 -0.415 -168 380 270
N3 -0.063 1.544 -1.180 -13 -59 -37
C4 -0.619 -0.121 0.472 -14 -20 -5
C5 -0.567 -1.552 0.910 -2 -3 25
C6 -1.600 -1.109 -0.092 6 -15 -32
H7 2.091 0.067 0.965 -72 170 211
H8 2.441 1.290 -0.260 -54 243 165
H9 1.266 1.914 1.286 1282 -3247 -2842
H10 0.795 -0.412 -1.064 108 -8 21
H11 0.632 1.892 -1.827 -7 13 5
H12 -0.859 1.244 -1.729 5 -4 -1
H13 -1.010 0.598 1.181 28 12 -13
H14 -0.900 -1.796 1.907 4 7 -2
H15 0.254 -2.154 0.546 5 -11 -7
H16 -1.459 -1.420 -1.118 -4 -3 3
H17 -2.628 -1.054 0.230 -4 5 -1